# Enthalpies of isomers of C8H11NO4 (calculated, isolated molecules, 298.15 K, from a machine-learned potential, ±0.6 kcal/mol)

| isomer | enthalpy above the lowest of these (kcal/mol) |
| --- | --- |
| CC(=O)N[C@@H]1C[C@H](C(C)=O)C(=O)O1 | 0.0 |
| COC(=O)[C@@H]1CC[C@@H](C(N)=O)C1=O | 3.4 |
| CC(=O)CC[C@@](O)(C#N)OC(C)=O | 20.1 |
| CC(=O)NCC(O)(O)c1ccco1 | 21.6 |
| C=C[C@@H](N/C=C\C(=O)O)C(=O)OC | 30.2 |
| C=CCCC(=O)O/N=C\OC(C)=O | 65.9 |
| C=CC/C=N/OC(=O)CC(=O)OC | 69.4 |
| O=C(/C=C/C1CCC1)OC[N+](=O)[O-] | 110.6 |